## Calculated conformers of C/C(=C\[Si](C)(C)C)CCO (gas phase, atoms numbered as in the SMILES, hydrogens last, ±0.4 kJ/mol)

conformer: shape | ΔE (kJ/mol)
- 1: C2-C3-Si4-C5 -60°; C1-C2-C8-C9 -79°; C2-C8-C9-O10 -62°; C8-C9-O10-H28 45° | 0.00
- 2: C2-C3-Si4-C5 -60°; C1-C2-C8-C9 166°; C2-C8-C9-O10 -65°; C8-C9-O10-H28 53° | 3.72
- 3: C2-C3-Si4-C5 -177°; C1-C2-C8-C9 -106°; C2-C8-C9-O10 56°; C8-C9-O10-H28 -68° | 7.19
- 4: C2-C3-Si4-C5 -62°; C1-C2-C8-C9 180°; C2-C8-C9-O10 180°; C8-C9-O10-H28 -179° | 8.28
- 5: C2-C3-Si4-C5 178°; C1-C2-C8-C9 -73°; C2-C8-C9-O10 179°; C8-C9-O10-H28 179° | 8.60